# Vibrations of CC(C)(C)C[C@](N)(O)c1ccc(N)cc1, C12H20N2O (calculated, isolated molecules, harmonic)

Frequencies (harmonic, cm-1): 41, 55, 75, 136, 166, 197, 224, 245, 262, 275, 280, 283, 302, 312, 326, 349, 362, 375, 389, 400, 418, 424, 460, 515, 518, 546, 608, 635, 650, 694, 754, 777, 838, 838, 848, 861, 901, 924, 950, 953, 960, 969, 986, 1003, 1012, 1034, 1061, 1062, 1092, 1132, 1145, 1187, 1197, 1204, 1239, 1290, 1296, 1306, 1324, 1350, 1353, 1377, 1399, 1404, 1423, 1433, 1466, 1475, 1484, 1485, 1492, 1509, 1513, 1522, 1557, 1630, 1655, 1660, 1674, 3014, 3021, 3025, 3030, 3075, 3091, 3094, 3099, 3103, 3130, 3138, 3170, 3172, 3196, 3205, 3493, 3567, 3584, 3669, 3809
Zero-point energy: 808.8 kJ/mol
Entropy at 298.15 K (vibrations below 60 cm^-1 counted as 60): 513.5 J/(mol K)
Rotational constants (GHz): 0.938, 0.402, 0.356